Conformers, calculated (gas phase, atoms numbered as in the SMILES, hydrogens last, from a machine-learned potential, ±0.4 kJ/mol):

**NCOc1cc(C(F)(F)F)cnc1O**

conformer,shape,energy above the lowest (kJ/mol)
1,H15-N1-C2-O3 64°; N1-C2-O3-C4 -73°; C2-O3-C4-C5 -7°; C5-C6-C7-F8 179°; N12-C13-O14-H21 0°,0.0
2,H15-N1-C2-O3 -62°; N1-C2-O3-C4 112°; C2-O3-C4-C5 135°; C5-C6-C7-F8 -176°; N12-C13-O14-H21 0°,0.8
3,H15-N1-C2-O3 62°; N1-C2-O3-C4 -180°; C2-O3-C4-C5 0°; C5-C6-C7-F8 59°; N12-C13-O14-H21 -180°,1.1
4,H15-N1-C2-O3 64°; N1-C2-O3-C4 152°; C2-O3-C4-C5 -133°; C5-C6-C7-F8 46°; N12-C13-O14-H21 -1°,4.3

**NCOc1ccc(B(O)OCO)cc1**

conformer,shape,energy above the lowest (kJ/mol)
1,H15-N1-C2-O3 -60°; N1-C2-O3-C4 179°; C2-O3-C4-C5 0°; C6-C7-B8-O9 6°; C7-B8-O9-H21 3°; hydrogen bond O12-H···O9 2.19 Å,0.0
2,H15-N1-C2-O3 -59°; N1-C2-O3-C4 179°; C2-O3-C4-C5 -178°; C6-C7-B8-O9 177°; C7-B8-O9-H21 168°; hydrogen bond O9-H···O12 2.05 Å,0.1
3,H15-N1-C2-O3 -60°; N1-C2-O3-C4 180°; C2-O3-C4-C5 0°; C6-C7-B8-O9 3°; C7-B8-O9-H21 2°,6.8
4,H15-N1-C2-O3 96°; N1-C2-O3-C4 -179°; C2-O3-C4-C5 -3°; C6-C7-B8-O9 -176°; C7-B8-O9-H21 -169°; hydrogen bond O9-H···O12 2.06 Å,17.7

**NCOc1cccc(C(=O)CN)c1**

conformer,shape,energy above the lowest (kJ/mol)
1,H14-N1-C2-O3 -57°; N1-C2-O3-C4 -73°; C2-O3-C4-C5 176°; C7-C8-C9-O10 -176°; C8-C9-C11-N12 179°,0.0
2,H14-N1-C2-O3 61°; N1-C2-O3-C4 179°; C2-O3-C4-C5 0°; C7-C8-C9-O10 -2°; C8-C9-C11-N12 -179°,3.2
3,H14-N1-C2-O3 -60°; N1-C2-O3-C4 179°; C2-O3-C4-C5 -179°; C7-C8-C9-O10 -176°; C8-C9-C11-N12 170°,3.3
4,H14-N1-C2-O3 60°; N1-C2-O3-C4 180°; C2-O3-C4-C5 -180°; C7-C8-C9-O10 0°; C8-C9-C11-N12 -180°,3.7
5,H14-N1-C2-O3 -59°; N1-C2-O3-C4 -72°; C2-O3-C4-C5 -7°; C7-C8-C9-O10 0°; C8-C9-C11-N12 179°,3.9

**NCOc1cnccc1OC(=O)c1cnncn1**

conformer,shape,energy above the lowest (kJ/mol)
1,H19-N1-C2-O3 -51°; N1-C2-O3-C4 -59°; C2-O3-C4-C5 -33°; C8-C9-O10-C11 118°; C9-O10-C11-O12 -5°,0.0
2,H19-N1-C2-O3 -61°; N1-C2-O3-C4 179°; C2-O3-C4-C5 3°; C8-C9-O10-C11 -115°; C9-O10-C11-O12 7°,1.9
3,H19-N1-C2-O3 70°; N1-C2-O3-C4 -59°; C2-O3-C4-C5 -36°; C8-C9-O10-C11 119°; C9-O10-C11-O12 -9°,2.3
4,H19-N1-C2-O3 61°; N1-C2-O3-C4 173°; C2-O3-C4-C5 10°; C8-C9-O10-C11 -115°; C9-O10-C11-O12 9°,5.2
5,H19-N1-C2-O3 59°; N1-C2-O3-C4 127°; C2-O3-C4-C5 114°; C8-C9-O10-C11 49°; C9-O10-C11-O12 -4°; hydrogen bond N1-H···N18 2.24 Å,6.2

**NCOc1cncnc1C(=O)N(C=O)/C(N)=N\O**

conformer,shape,energy above the lowest (kJ/mol)
1,H19-N1-C2-O3 -65°; N1-C2-O3-C4 63°; C2-O3-C4-C5 -121°; N8-C9-C10-O11 -143°; C9-C10-N12-C13 -155°; hydrogen bond N16-H···O14 2.16 Å,0.0
2,H19-N1-C2-O3 66°; N1-C2-O3-C4 172°; C2-O3-C4-C5 17°; N8-C9-C10-O11 68°; C9-C10-N12-C13 -177°; hydrogen bond N1-H···O18 2.25 Å,6.8
3,H19-N1-C2-O3 61°; N1-C2-O3-C4 -174°; C2-O3-C4-C5 -7°; N8-C9-C10-O11 -73°; C9-C10-N12-C13 1°; hydrogen bond N16-H···O11 2.23 Å,8.7
4,H19-N1-C2-O3 160°; N1-C2-O3-C4 -78°; C2-O3-C4-C5 21°; N8-C9-C10-O11 59°; C9-C10-N12-C13 -155°; hydrogen bond N16-H···O14 2.17 Å,14.7
5,H19-N1-C2-O3 58°; N1-C2-O3-C4 -123°; C2-O3-C4-C5 -139°; N8-C9-C10-O11 -126°; C9-C10-N12-C13 31°; hydrogen bond N1-H···O11 2.14 Å,16.4

**NCOc1cncnn1**

conformer,shape,energy above the lowest (kJ/mol)
1,H10-N1-C2-O3 58°; N1-C2-O3-C4 72°; C2-O3-C4-C5 178°,0.0
2,H10-N1-C2-O3 61°; N1-C2-O3-C4 180°; C2-O3-C4-C5 -180°,6.3
3,H10-N1-C2-O3 -133°; N1-C2-O3-C4 -69°; C2-O3-C4-C5 178°,11.5
4,H10-N1-C2-O3 -116°; N1-C2-O3-C4 180°; C2-O3-C4-C5 -180°,19.9
5,H10-N1-C2-O3 61°; N1-C2-O3-C4 180°; C2-O3-C4-C5 0°,27.4